Enthalpies of homolysis, calculated (gas phase, 298.15 K, ±2 kJ/mol):

CC(=O)Oc1cc(-c2ccccc2)ccn1

| bond | radicals formed | enthalpy of homolysis (kJ/mol) |
| --- | --- | --- |
| C-C | CC(=O)Oc1c[c]ccn1 + [c]1ccccc1 (phenyl radical) | 496.2 |
| C-H | CC(=O)Oc1cc(-c2ccccc2)[c]cn1 + [H] (hydrogen atom) | 477.8 |
| C-H | CC(=O)Oc1[c]c(-c2ccccc2)ccn1 + [H] (hydrogen atom) | 474.7 |
| C-H | CC(=O)Oc1cc(-c2cc[c]cc2)ccn1 + [H] (hydrogen atom) | 472.9 |
| C-H | CC(=O)Oc1cc(-c2c[c]ccc2)ccn1 + [H] (hydrogen atom) | 471.9 |
| C-H | CC(=O)Oc1cc(-c2[c]cccc2)ccn1 + [H] (hydrogen atom) | 471.4 |
| C-H | CC(=O)Oc1cc(-c2ccccc2)c[c]n1 + [H] (hydrogen atom) | 453.6 |
| C-O | CC([O])=O + [c]1cc(-c2ccccc2)ccn1 | 413.3 |
| C-H | [CH2]C(=O)Oc1cc(-c2ccccc2)ccn1 + [H] (hydrogen atom) | 412.3 |
| C-C | [CH3] (methyl radical) + O=[C]Oc1cc(-c2ccccc2)ccn1 | 386.6 |
| C-O | C[C]=O (acetyl radical) + [O]c1cc(-c2ccccc2)ccn1 | 338.4 |

CC(=O)Oc1cc(Br)ccn1

| bond | radicals formed | enthalpy of homolysis (kJ/mol) |
| --- | --- | --- |
| C-H | CC(=O)Oc1[c]c(Br)ccn1 + [H] (hydrogen atom) | 484.2 |
| C-H | CC(=O)Oc1cc(Br)[c]cn1 + [H] (hydrogen atom) | 483.9 |
| C-H | CC(=O)Oc1cc(Br)c[c]n1 + [H] (hydrogen atom) | 453.4 |
| C-H | [CH2]C(=O)Oc1cc(Br)ccn1 + [H] (hydrogen atom) | 413.0 |
| C-O | CC([O])=O + Brc1c[c]ncc1 | 410.0 |
| C-C | [CH3] (methyl radical) + O=[C]Oc1cc(Br)ccn1 | 387.8 |
| C-Br | CC(=O)Oc1c[c]ccn1 + [Br] (bromine atom) | 339.7 |
| C-O | C[C]=O (acetyl radical) + [O]c1cc(Br)ccn1 | 339.2 |

CC(=O)Oc1cc(C#N)ccn1

| bond | radicals formed | enthalpy of homolysis (kJ/mol) |
| --- | --- | --- |
| C-C | CC(=O)Oc1c[c]ccn1 + [C]#N | 547.4 |
| C-H | CC(=O)Oc1cc(C#N)[c]cn1 + [H] (hydrogen atom) | 486.0 |
| C-H | CC(=O)Oc1[c]c(C#N)ccn1 + [H] (hydrogen atom) | 482.4 |
| C-H | CC(=O)Oc1cc(C#N)c[c]n1 + [H] (hydrogen atom) | 456.2 |
| C-H | [CH2]C(=O)Oc1cc(C#N)ccn1 + [H] (hydrogen atom) | 412.5 |
| C-O | CC([O])=O + N#Cc1c[c]ncc1 | 411.9 |
| C-C | [CH3] (methyl radical) + N#Cc1ccnc(O[C]=O)c1 | 390.4 |
| C-O | C[C]=O (acetyl radical) + N#Cc1ccnc([O])c1 | 343.9 |

CC(=O)Oc1cc(C(C)(C)C)ccn1

| bond | radicals formed | enthalpy of homolysis (kJ/mol) |
| --- | --- | --- |
| C-H | CC(=O)Oc1cc(C(C)(C)C)[c]cn1 + [H] (hydrogen atom) | 473.3 |
| C-H | CC(=O)Oc1[c]c(C(C)(C)C)ccn1 + [H] (hydrogen atom) | 471.3 |
| C-H | CC(=O)Oc1cc(C(C)(C)C)c[c]n1 + [H] (hydrogen atom) | 453.1 |
| C-H | [CH2]C(C)(C)c1ccnc(OC(C)=O)c1 + [H] (hydrogen atom) | 429.5 |
| C-C | CC(=O)Oc1c[c]ccn1 + C[C](C)C (tert-butyl radical) | 417.4 |
| C-H | [CH2]C(=O)Oc1cc(C(C)(C)C)ccn1 + [H] (hydrogen atom) | 412.8 |
| C-O | CC([O])=O + CC(C)(C)c1c[c]ncc1 | 412.5 |
| C-C | [CH3] (methyl radical) + CC(C)(C)c1ccnc(O[C]=O)c1 | 385.3 |
| C-O | C[C]=O (acetyl radical) + CC(C)(C)c1ccnc([O])c1 | 336.0 |
| C-C | C[C](C)c1ccnc(OC(C)=O)c1 + [CH3] (methyl radical) | 319.7 |